Vibrations, computed (gas phase, harmonic)

**CS[C@@]1(S)C[C@@H]2CCOC[C@H]2S1, C8H14OS3**

Vibrational wavenumbers, cm⁻¹: 48, 97, 108, 169, 176, 192, 201, 215, 272, 301, 319, 330, 339, 360, 391, 430, 471, 499, 560, 603, 700, 749, 788, 811, 868, 873, 935, 945, 970, 977, 982, 990, 1014, 1060, 1090, 1125, 1137, 1146, 1169, 1192, 1221, 1241, 1282, 1289, 1320, 1330, 1349, 1358, 1381, 1392, 1406, 1415, 1466, 1484, 1492, 1494, 1502, 1510, 2675, 2987, 2998, 3015, 3036, 3043, 3044, 3051, 3088, 3098, 3115, 3117, 3139, 3149
Zero-point energy: 5.771 eV
Entropy at 298.15 K (vibrations below 60 cm^-1 counted as 60): 465.6 J/(mol K)
Rotational constants (GHz): 1.203, 0.392, 0.391

**CS[C@@]1(S)C[C@H]2CCOC[C@H]2S1, C8H14OS3**

Vibrational wavenumbers, cm⁻¹: 44, 90, 112, 158, 176, 192, 205, 235, 263, 293, 323, 341, 371, 381, 406, 416, 487, 538, 579, 632, 725, 740, 783, 794, 839, 878, 921, 960, 965, 974, 981, 988, 1009, 1042, 1070, 1087, 1129, 1146, 1163, 1186, 1232, 1245, 1276, 1297, 1321, 1349, 1351, 1357, 1379, 1390, 1400, 1423, 1468, 1481, 1483, 1493, 1505, 1516, 2663, 2990, 3001, 3038, 3046, 3047, 3058, 3081, 3088, 3105, 3112, 3116, 3140, 3152
Zero-point energy: 5.779 eV
Entropy at 298.15 K (vibrations below 60 cm^-1 counted as 60): 463.7 J/(mol K)
Rotational constants (GHz): 1.176, 0.428, 0.401